Calculated isomers (isolated molecules, 298.15 K)

C9H11NO5 (±3 kJ/mol)

isomer	relative enthalpy (kJ/mol)
CC(=O)C[C@@H]1C(=O)NC(=O)[C@H]1CC(=O)O	0
CC(=O)C[C@@H]1C(=O)NC(=O)[C@H]1OC(C)=O	46
O=[N+]([O-])c1ccc(C(O)(O)CCO)cc1	414
CO[C@@](O)(CO)c1ccc([N+](=O)[O-])cc1	460
O=[N+]([O-])c1ccc(COCOCO)cc1	505

C15H12OS (±1.1 kJ/mol)

isomer	relative enthalpy (kJ/mol)
C=C/C=C(/C(=O)c1cccs1)c1ccccc1	0
C=C/C=C(\C(=O)c1cccs1)c1ccccc1	1

C8H9NO (±0.8 kJ/mol)

isomer	relative enthalpy (kJ/mol)
C=C/C=C/OCC(=C)C#N	0
C=C/C=C\OCC(=C)C#N	3